## Computed torsional profiles of C[SiH2]c1ccc(F)cc1 (isolated molecules, the rest relaxed at each angle, atoms numbered as in the SMILES, hydrogens last, ±0.1 kcal/mol)

C1-Si2-C3-C4 angle (degrees): relative energy (kcal/mol)
0: 0.2
15: 0.2
30: 0.1
45: 0.1
60: 0.0
75: 0.0
90: 0.0
105: 0.0
120: 0.0
135: 0.1
150: 0.1
165: 0.2
180: 0.2
195: 0.2
210: 0.1
225: 0.1
240: 0.0
255: 0.0
270: 0.0
285: 0.0
300: 0.0
315: 0.1
330: 0.1
345: 0.2